Molecules relaxed and distorted: calculated positions (Å); atoms in the order of the SMILES, hydrogens last

CN(C)[C@@H]1CC[C@@H]1Cl

Relaxed:
20
positions
C -1.000 -1.166 -1.483
N -0.817 -0.710 -0.117
C -2.075 -0.258 0.447
C 0.164 0.337 -0.065
C 1.609 0.021 -0.487
C 2.083 0.964 0.642
C 0.704 0.807 1.307
Cl 0.718 -0.481 2.536
H -0.055 -1.527 -1.883
H -1.376 -0.369 -2.143
H -1.715 -1.986 -1.495
H -2.508 0.580 -0.121
H -1.921 0.059 1.477
H -2.789 -1.079 0.448
H -0.182 1.245 -0.592
H 1.848 -1.016 -0.260
H 1.903 0.259 -1.506
H 2.938 0.659 1.237
H 2.226 1.986 0.292
H 0.242 1.673 1.769

0.227 eV higher:
20
positions
C -0.985 -1.197 -1.479
N -0.834 -0.721 -0.150
C -2.055 -0.252 0.456
C 0.196 0.334 -0.075
C 1.628 0.058 -0.488
C 2.110 0.946 0.629
C 0.703 0.787 1.331
Cl 0.735 -0.475 2.558
H -0.039 -1.543 -1.876
H -1.374 -0.410 -2.185
H -1.744 -1.982 -1.491
H -2.537 0.565 -0.121
H -1.926 0.025 1.511
H -2.790 -1.108 0.431
H -0.186 1.261 -0.594
H 1.839 -1.009 -0.240
H 1.932 0.229 -1.517
H 2.948 0.671 1.225
H 2.216 1.960 0.290
H 0.257 1.659 1.760

CC(=O)Nc1ccc(Cl)cc1

1.030 eV higher:
19
positions
C 2.678 -0.852 2.078
C 1.318 -0.989 1.436
O 0.606 -1.955 1.621
N 0.988 0.057 0.613
C -0.155 0.216 -0.188
C -1.207 -0.700 -0.216
C -2.303 -0.461 -1.039
C -2.345 0.541 -1.733
Cl -3.720 0.961 -2.850
C -1.310 1.595 -1.807
C -0.218 1.360 -0.988
H 2.926 0.181 2.315
H 3.433 -1.241 1.396
H 2.691 -1.449 2.984
H 1.666 0.795 0.543
H -1.165 -1.583 0.398
H -3.121 -1.166 -1.065
H -1.353 2.478 -2.427
H 0.598 2.072 -0.971

Relaxed:
19
positions
C 2.678 -0.852 2.078
C 1.318 -0.989 1.436
O 0.606 -1.955 1.621
N 0.988 0.057 0.613
C -0.155 0.216 -0.188
C -1.207 -0.700 -0.216
C -2.303 -0.461 -1.039
C -2.351 0.677 -1.828
Cl -3.720 0.961 -2.850
C -1.310 1.595 -1.807
C -0.218 1.360 -0.988
H 2.926 0.181 2.315
H 3.433 -1.241 1.396
H 2.691 -1.449 2.984
H 1.666 0.795 0.543
H -1.165 -1.583 0.398
H -3.121 -1.166 -1.065
H -1.353 2.478 -2.427
H 0.598 2.072 -0.971